Conformers (calculated, isolated molecules, atoms numbered as in the SMILES, hydrogens last, ±0.1 kcal/mol)

**CC[C@H]1CCC[C@H](NC(C)=O)C1**

{"conformer": "1", "shape": "C1-C2-C3-C4 173°; C6-C7-N8-C9 160°; C7-N8-C9-C10 178°; C2 on C3 equatorial; N8 on C7 axial", "delta_e_kcal_per_mol": 0.00}
{"conformer": "2", "shape": "C1-C2-C3-C4 63°; C6-C7-N8-C9 77°; C7-N8-C9-C10 -179°; C2 on C3 equatorial; N8 on C7 axial", "delta_e_kcal_per_mol": 0.02}
{"conformer": "3", "shape": "C1-C2-C3-C4 174°; C6-C7-N8-C9 81°; C7-N8-C9-C10 179°; C2 on C3 equatorial; N8 on C7 axial", "delta_e_kcal_per_mol": 0.03}
{"conformer": "4", "shape": "C1-C2-C3-C4 -63°; C6-C7-N8-C9 160°; C7-N8-C9-C10 179°; C2 on C3 equatorial; N8 on C7 axial", "delta_e_kcal_per_mol": 0.89}
{"conformer": "5", "shape": "C1-C2-C3-C4 63°; C6-C7-N8-C9 153°; C7-N8-C9-C10 -12°; C2 on C3 equatorial; N8 on C7 axial", "delta_e_kcal_per_mol": 2.57}

**CC[C@H]1CCC[C@@H](NC(C)=O)C1**

{"conformer": "1", "shape": "C1-C2-C3-C4 174°; C6-C7-N8-C9 -157°; C7-N8-C9-C10 -175°; C2 on C3 equatorial; N8 on C7 equatorial", "delta_e_kcal_per_mol": 0.00}
{"conformer": "2", "shape": "C1-C2-C3-C4 63°; C6-C7-N8-C9 -158°; C7-N8-C9-C10 -176°; C2 on C3 equatorial; N8 on C7 equatorial", "delta_e_kcal_per_mol": 0.03}
{"conformer": "3", "shape": "C1-C2-C3-C4 173°; C6-C7-N8-C9 -80°; C7-N8-C9-C10 177°; C2 on C3 equatorial; N8 on C7 equatorial", "delta_e_kcal_per_mol": 0.04}
{"conformer": "4", "shape": "C1-C2-C3-C4 63°; C6-C7-N8-C9 -79°; C7-N8-C9-C10 177°; C2 on C3 equatorial; N8 on C7 equatorial", "delta_e_kcal_per_mol": 0.05}
{"conformer": "5", "shape": "C1-C2-C3-C4 -63°; C6-C7-N8-C9 -158°; C7-N8-C9-C10 -177°; C2 on C3 equatorial; N8 on C7 equatorial", "delta_e_kcal_per_mol": 0.82}

**CC[C@H]1CCC[C@H](OC)C1**

{"conformer": "1", "shape": "C1-C2-C3-C4 172°; C6-C7-O8-C9 172°; C2 on C3 equatorial; O8 on C7 axial", "delta_e_kcal_per_mol": 0.00}
{"conformer": "2", "shape": "C1-C2-C3-C4 64°; C6-C7-O8-C9 171°; C2 on C3 equatorial; O8 on C7 axial", "delta_e_kcal_per_mol": 0.05}
{"conformer": "3", "shape": "C1-C2-C3-C4 64°; C6-C7-O8-C9 69°; C2 on C3 equatorial; O8 on C7 axial", "delta_e_kcal_per_mol": 0.06}
{"conformer": "4", "shape": "C1-C2-C3-C4 -63°; C6-C7-O8-C9 171°; C2 on C3 equatorial; O8 on C7 axial", "delta_e_kcal_per_mol": 0.89}
{"conformer": "5", "shape": "C1-C2-C3-C4 -63°; C6-C7-O8-C9 75°; C2 on C3 equatorial; O8 on C7 axial", "delta_e_kcal_per_mol": 0.96}

**CC[C@H]1CCC[C@@H](OC)C1**

{"conformer": "1", "shape": "C1-C2-C3-C4 174°; C6-C7-O8-C9 -74°; C2 on C3 equatorial; O8 on C7 equatorial", "delta_e_kcal_per_mol": 0.00}
{"conformer": "2", "shape": "C1-C2-C3-C4 62°; C6-C7-O8-C9 -75°; C2 on C3 equatorial; O8 on C7 equatorial", "delta_e_kcal_per_mol": 0.03}
{"conformer": "3", "shape": "C1-C2-C3-C4 174°; C6-C7-O8-C9 -163°; C2 on C3 equatorial; O8 on C7 equatorial", "delta_e_kcal_per_mol": 0.03}
{"conformer": "4", "shape": "C1-C2-C3-C4 -64°; C6-C7-O8-C9 -164°; C2 on C3 equatorial; O8 on C7 equatorial", "delta_e_kcal_per_mol": 0.79}
{"conformer": "5", "shape": "C1-C2-C3-C4 -63°; C6-C7-O8-C9 -75°; C2 on C3 equatorial; O8 on C7 equatorial", "delta_e_kcal_per_mol": 0.81}

**CC[C@H]1CCC[C@H](S(C)(=O)=O)C1**

{"conformer": "1", "shape": "C1-C2-C3-C4 173°; C6-C7-S8-C9 66°; C2 on C3 equatorial; S8 on C7 axial", "delta_e_kcal_per_mol": 0.00}
{"conformer": "2", "shape": "C1-C2-C3-C4 64°; C6-C7-S8-C9 65°; C2 on C3 equatorial; S8 on C7 axial", "delta_e_kcal_per_mol": 0.04}
{"conformer": "3", "shape": "C1-C2-C3-C4 62°; C6-C7-S8-C9 -64°; C2 on C3 axial; S8 on C7 equatorial", "delta_e_kcal_per_mol": 0.05}
{"conformer": "4", "shape": "C1-C2-C3-C4 174°; C6-C7-S8-C9 171°; C2 on C3 equatorial; S8 on C7 axial", "delta_e_kcal_per_mol": 0.08}
{"conformer": "5", "shape": "C1-C2-C3-C4 65°; C6-C7-S8-C9 167°; C2 on C3 equatorial; S8 on C7 axial", "delta_e_kcal_per_mol": 0.09}

**CC[C@H]1CCC[C@H](SC)C1**

{"conformer": "1", "shape": "C1-C2-C3-C4 62°; C6-C7-S8-C9 72°; C2 on C3 equatorial; S8 on C7 axial", "delta_e_kcal_per_mol": 0.00}
{"conformer": "2", "shape": "C1-C2-C3-C4 174°; C6-C7-S8-C9 71°; C2 on C3 equatorial; S8 on C7 axial", "delta_e_kcal_per_mol": 0.00}
{"conformer": "3", "shape": "C1-C2-C3-C4 173°; C6-C7-S8-C9 166°; C2 on C3 equatorial; S8 on C7 axial", "delta_e_kcal_per_mol": 0.05}
{"conformer": "4", "shape": "C1-C2-C3-C4 63°; C6-C7-S8-C9 165°; C2 on C3 equatorial; S8 on C7 axial", "delta_e_kcal_per_mol": 0.11}
{"conformer": "5", "shape": "C1-C2-C3-C4 -63°; C6-C7-S8-C9 72°; C2 on C3 equatorial; S8 on C7 axial", "delta_e_kcal_per_mol": 0.91}